# Computed conformers (isolated molecules, atoms numbered as in the SMILES, hydrogens last, from a machine-learned potential, ±0.004 eV)

## CSCNS(=O)(=O)CN

conformer,shape,relative energy (eV)
1,C1-S2-C3-N4 -66°; S2-C3-N4-S5 103°; C3-N4-S5-O6 -135°; N4-S5-C8-N9 -179°; S5-C8-N9-H18 -61°,0.000
2,C1-S2-C3-N4 -67°; S2-C3-N4-S5 175°; C3-N4-S5-O6 152°; N4-S5-C8-N9 -64°; S5-C8-N9-H18 60°,0.046
3,C1-S2-C3-N4 -68°; S2-C3-N4-S5 111°; C3-N4-S5-O6 -150°; N4-S5-C8-N9 -63°; S5-C8-N9-H18 166°,0.064
4,C1-S2-C3-N4 67°; S2-C3-N4-S5 -173°; C3-N4-S5-O6 -148°; N4-S5-C8-N9 -176°; S5-C8-N9-H18 -61°,0.067
5,C1-S2-C3-N4 -66°; S2-C3-N4-S5 153°; C3-N4-S5-O6 142°; N4-S5-C8-N9 178°; S5-C8-N9-H18 60°,0.069

## CSCNS(=O)(=O)CNC(C)=O

conformer,shape,relative energy (eV)
1,C1-S2-C3-N4 -69°; S2-C3-N4-S5 -172°; C3-N4-S5-O6 30°; N4-S5-C8-N9 -59°; S5-C8-N9-C10 98°,0.000
2,C1-S2-C3-N4 76°; S2-C3-N4-S5 173°; C3-N4-S5-O6 180°; N4-S5-C8-N9 66°; S5-C8-N9-C10 -96°,0.042
3,C1-S2-C3-N4 -71°; S2-C3-N4-S5 -170°; C3-N4-S5-O6 142°; N4-S5-C8-N9 55°; S5-C8-N9-C10 -92°,0.152

## CSCNS(=O)(=O)CO

conformer,shape,relative energy (eV)
1,C1-S2-C3-N4 67°; S2-C3-N4-S5 -109°; C3-N4-S5-O6 146°; N4-S5-C8-O9 66°; S5-C8-O9-H18 60°,0.000
2,C1-S2-C3-N4 -69°; S2-C3-N4-S5 131°; C3-N4-S5-O6 35°; N4-S5-C8-O9 -63°; S5-C8-O9-H18 -57°,0.033
3,C1-S2-C3-N4 68°; S2-C3-N4-S5 -156°; C3-N4-S5-O6 -146°; N4-S5-C8-O9 -66°; S5-C8-O9-H18 -61°,0.044